# Vibrations (calculated, gas phase, harmonic)

## CS(=O)(=O)C[C@H](Cl)C=O, C4H7ClO3S

Vibrational wavenumbers, cm⁻¹: 44, 89, 125, 139, 196, 223, 235, 294, 327, 328, 391, 482, 517, 618, 706, 769, 787, 879, 932, 982, 990, 1015, 1124, 1172, 1186, 1219, 1285, 1356, 1374, 1387, 1411, 1451, 1458, 1471, 1784, 2997, 3066, 3088, 3122, 3155, 3170, 3193
Zero-point energy: 72.2 kcal/mol
Entropy at 298.15 K (vibrations below 60 cm^-1 counted as 60): 417.4 J/(mol K)
Rotational constants (GHz): 2.059, 0.771, 0.653

## C[S@](=O)[C@H](C=O)CC(=O)O, C5H8O4S

Vibrational wavenumbers, cm⁻¹: 37, 50, 52, 82, 128, 198, 207, 235, 266, 296, 338, 406, 482, 511, 601, 638, 670, 696, 763, 873, 908, 942, 953, 991, 1036, 1118, 1136, 1165, 1200, 1240, 1310, 1340, 1362, 1410, 1433, 1455, 1456, 1473, 1762, 1821, 3019, 3049, 3059, 3079, 3123, 3156, 3161, 3770
Zero-point energy: 83.6 kcal/mol
Entropy at 298.15 K (vibrations below 60 cm^-1 counted as 60): 448.2 J/(mol K)
Rotational constants (GHz): 2.063, 0.667, 0.635